Geometry, computed (isolated molecules, Å, at the energy minimum):

**CC(C)(C)c1ccncc1S, C9H13NS**

Rotational constants (GHz): 1.246, 0.933, 0.605

24
C9H13NS
H -3.3915 -1.4749 0.6614
C -2.3687 1.5866 0.6871
S -0.8999 -2.5914 -0.0242
H 0.7716 -1.6293 -1.6490
N -3.2112 0.5593 0.7984
H 2.7847 -0.8846 0.5662
H 1.6886 -0.2532 1.7998
C 1.7355 -0.7724 0.8423
H -2.7816 2.5701 0.8691
H 2.7500 1.2473 -0.5645
C 1.7012 1.4034 -0.3130
H -2.0903 -3.0951 0.3167
C -1.3656 -0.9019 0.2369
H 2.2260 -0.6645 -1.8704
C -0.4719 0.1806 0.1190
H -0.4226 2.3264 0.2893
C -1.0307 1.4389 0.3572
C 1.1670 -0.6175 -1.6133
H 1.6646 1.9318 0.6394
H 1.3150 -1.7657 0.9761
C -2.7002 -0.6445 0.5724
H 1.2645 2.0387 -1.0836
H 0.6562 -0.0293 -2.3761
C 1.0093 0.0412 -0.2369

**C1C[C@@H]2C[C@@H]3NCO[C@@H]3[C@H]2N1, C8H14N2O**

Rotational constants (GHz): 2.418, 0.870, 0.716

25
C8H14N2O
H -1.5801 -0.9076 -0.7935
H -2.4191 0.6447 -0.8024
C 0.9964 0.6221 -0.7698
H 0.4072 -1.0419 3.3244
C -1.1776 -0.2107 2.0592
H 0.6299 -1.7895 -1.8655
H 1.5508 -1.2533 -3.2950
H -1.9882 0.2724 2.6005
C -0.3598 0.7131 -1.5723
O 1.8583 -0.1470 -1.5976
C 0.9933 -0.9223 -2.4240
C -1.4581 0.1652 -0.6292
H -0.7761 1.5217 0.8768
H 2.0508 -0.2760 1.9469
N 1.2026 0.2517 1.7998
C 0.5818 -0.0486 0.5244
H 0.1391 0.6792 3.5791
C 0.1742 -0.1018 2.8207
H 1.4669 1.5870 -0.5884
H -0.5857 1.7399 -1.8524
N -0.1286 -0.0824 -2.7801
C -0.8361 0.4369 0.7296
H 0.5363 -1.1330 0.3263
H 0.1686 0.5369 -3.5228
H -1.4472 -1.2568 1.9053

**CN(c1nc(C(N)=O)ns1)[C@@H]1CC[C@@H]2[C@@H](CNCC[C@@H]2Cl)C1, C14H22ClN5OS**

Rotational constants (GHz): 0.658, 0.099, 0.090

44
C14H22ClN5OS
C 0.5600 -2.4831 -4.0631
C -0.2525 -3.2717 -0.0676
O 0.2686 -4.6134 -5.0940
N -0.6355 3.5428 0.8652
H -1.2450 -3.1543 0.3701
H 1.4291 0.9990 1.8343
C -0.6664 0.8974 2.3794
C 0.3731 -1.9303 -1.9760
H -1.3085 0.1387 2.8389
C 0.2999 3.1906 3.1581
H -1.2407 2.3741 -0.7416
C -0.7823 2.1268 3.2774
H 1.7267 -1.4444 1.4961
H 1.0652 -1.8753 -6.4389
H -1.7585 2.5798 3.1275
C -1.2659 1.1343 0.9826
H 0.0056 4.0135 3.8086
H 0.4376 -3.6086 0.7033
H -2.3140 1.4093 1.1298
H 0.0911 -1.7279 2.0858
C 0.1809 -0.7936 0.1481
H 0.8643 -0.0985 -0.3500
H 1.2346 2.7952 3.5574
C 0.7253 -1.0151 1.5530
H 0.7659 4.7698 1.7858
C -1.2218 -0.1797 0.1938
S 0.7395 -0.4395 -2.8130
N 0.2047 -2.0176 -0.6460
H 1.1081 0.1418 3.3325
C 0.7386 0.3042 2.3192
H -0.2968 -4.0122 -0.8583
H 0.8640 -3.4188 -7.2331
N 0.3018 -2.9420 -2.8150
C -0.6426 2.2638 0.1644
C 0.5279 3.7085 1.7313
C 0.5514 -3.4421 -5.2260
N 0.8921 -2.8626 -6.4002
Cl -0.7923 1.5827 5.0027
H -1.5807 -0.0190 -0.8258
H 1.4037 3.2116 1.2929
H -0.6482 4.2869 0.1843
H -1.8952 -0.9021 0.6629
N 0.8137 -1.2115 -4.2788
H 0.3736 1.9925 -0.1582

**CN(c1nc(C(N)=O)ns1)[C@@H]1CC[C@@H]2[C@@H](CNCC[C@H]2Cl)C1, C14H22ClN5OS**

Rotational constants (GHz): 0.441, 0.107, 0.097

44
C14H22ClN5OS
C 1.4562 -0.5255 0.3166
H 0.5022 -1.3836 2.7567
C -1.3018 -4.2086 0.4048
H 0.1387 -4.1764 2.0506
C -0.0303 1.0710 1.5295
H -1.3095 -1.6863 -0.4978
N 0.7735 4.5134 -2.8104
N 0.0219 2.4961 -1.9369
H 0.7141 1.2026 2.3211
S 1.8708 4.2072 -1.6074
H 2.9479 1.5429 1.2573
H -2.3413 -3.8933 0.2722
C -0.3227 -2.1551 -0.5364
O -2.0750 2.6667 -3.8200
C -0.0904 3.5220 -2.8141
H -0.0794 0.6766 -0.5727
H 1.2245 -2.5588 0.8535
H -1.4499 0.1003 2.8380
H -1.4998 -4.6266 2.4854
C 0.6716 0.7742 0.2110
Cl -1.4953 -2.4843 4.0936
H 3.4346 2.6973 0.0224
C 1.0820 2.7091 -1.1861
H -1.7476 -0.1412 1.1270
N 1.5266 1.8846 -0.2203
H -0.4722 5.2808 -4.5581
N -0.5157 -3.5928 -0.6493
N -1.1908 4.5874 -4.6502
H 1.9814 -0.7157 -0.6214
H 0.1395 -1.8140 -1.4648
H -0.5946 2.0015 1.4485
H 2.2742 3.1812 1.2762
H -1.2810 -5.2846 0.2323
C -1.2403 -2.5260 2.3045
C -1.2266 3.5326 -3.8041
C -0.2305 -1.4288 1.9451
C 2.5968 2.3580 0.6330
H 2.2127 -0.4328 1.1017
C 0.5537 -1.7181 0.6544
C -0.9575 -0.0837 1.8825
H -2.2181 -2.2632 1.8987
C -0.9129 -3.9455 1.8682
H 0.3868 -4.0460 -0.7118
H -1.9266 4.6854 -5.3230

**CN(c1nc(C(N)=O)ns1)[C@@H]1CC[C@@H]2[C@H](CNCC[C@@H]2Cl)C1, C14H22ClN5OS**

Rotational constants (GHz): 0.634, 0.094, 0.093

44
C14H22ClN5OS
H -3.9924 -1.5180 -5.7429
N -1.7056 -1.2947 -0.3550
C -3.5619 -1.4666 -3.2766
H 0.2401 -1.2486 -1.0234
C -0.3070 -0.9525 -0.1213
N 1.6339 2.9613 1.6626
H -2.5066 -0.4913 1.4098
H 3.7229 -0.3717 2.4842
H 2.1422 -1.9237 2.0962
O -5.9182 -1.8383 -3.2661
H 2.3403 -1.6666 0.3700
H 1.2796 0.4041 2.3320
C 1.9082 0.1302 1.4771
H -2.4649 -2.2642 1.3507
N -3.4511 -1.4953 -1.9268
H -5.7181 -1.7970 -5.7787
C 0.2836 -1.7455 1.0350
Cl 4.4559 0.5812 0.5063
H 3.7077 3.3254 1.4052
H 0.1765 -2.8139 0.8415
C 2.9965 3.0243 2.1856
N -4.8641 -1.6696 -5.2708
C -2.6318 -1.3616 0.7649
C 3.4467 1.7083 2.7953
C 1.3709 0.8945 0.2605
H -0.5070 1.0782 -0.7874
H 4.4824 1.8067 3.1247
H -3.6420 -1.3750 0.3711
H 1.2483 3.8936 1.6527
N -2.5111 -1.2598 -4.0384
C 1.5834 2.4149 0.3081
H 1.9061 0.5239 -0.6201
H -0.6694 0.8841 0.9577
H 0.7571 2.8911 -0.2217
C 1.7476 -1.3717 1.2409
S -1.2051 -1.0687 -3.0341
H -0.2685 -1.5213 1.9511
H 2.8367 1.5061 3.6797
C -2.1886 -1.3008 -1.6080
C -0.1075 0.5479 0.0804
H 2.5010 2.6633 -0.2377
C -4.9090 -1.6775 -3.9187
C 3.3326 0.4718 1.9165
H 3.0296 3.7829 2.9678

**CN(c1nc(C(N)=O)ns1)[C@@H]1CC[C@@H]2[C@H](CNCC[C@H]2Cl)C1, C14H22ClN5OS**

Rotational constants (GHz): 0.431, 0.108, 0.097

44
C14H22ClN5OS
C -0.5654 -4.0342 -1.7078
H -2.2625 -4.7516 -0.6105
H 2.0964 0.5980 -1.9421
C 0.7202 -3.2891 -1.3780
C 2.1089 0.2922 -0.8926
N 0.9843 2.3594 -0.0925
N -0.3522 4.5531 2.6655
H 1.0708 -3.6199 -0.3990
H -1.0586 4.8275 4.8144
C -0.5072 -1.1291 -0.6967
C -0.2907 3.2827 2.9988
C -1.6378 -3.8592 -0.6391
H 0.0432 3.3489 -1.7140
H 3.0477 0.6382 -0.4585
H -0.5174 -1.4472 0.3528
C 0.9352 0.8928 -0.1419
H -3.0633 -2.5239 -0.0931
H -0.9459 -3.7349 -2.6853
C -0.3813 0.3973 -0.7236
S 0.1740 4.6790 1.1000
N -2.5072 -2.7226 -0.9125
H 1.6107 2.5954 -2.0629
Cl 1.9878 -3.8693 -2.5312
H -1.4140 3.6928 6.0944
H 0.9935 0.5739 0.8987
C 1.0392 3.1351 -1.3157
H -0.4730 0.7413 -1.7613
N -1.0595 3.8927 5.1789
H 2.0845 -1.5462 0.2185
H 2.8567 -1.6721 -1.3532
H -0.3102 -5.0906 -1.7788
H -1.2085 0.8338 -0.1596
H -1.6854 -1.5534 -2.4357
C 2.0147 -1.2263 -0.8267
H -1.1425 -3.7899 0.3400
O -0.7678 1.6896 4.7067
H 1.5497 4.0800 -1.1257
C -1.8450 -1.5038 -1.3541
N 0.1482 2.3519 2.1176
H -2.5570 -0.6931 -1.1936
C -0.7291 2.8556 4.3758
C 0.4728 2.9637 0.9984
C 0.7032 -1.7596 -1.4108
H 0.6400 -1.4588 -2.4641